Bond dissociation enthalpies of 3-carbamoylpyridine, NC(=O)c1cccnc1, calculated (isolated molecules, 298.15 K, ±0.5 kcal/mol)

bond	radicals formed	bond dissociation enthalpy (kcal/mol)
C-H	NC(=O)c1c[c]cnc1 + hydrogen atom, [H]	113.4
N-H	[NH]C(=O)c1cccnc1 + hydrogen atom, [H]	111.1
C-H	NC(=O)c1[c]ccnc1 + hydrogen atom, [H]	110.9
C-H	NC(=O)c1cc[c]nc1 + hydrogen atom, [H]	107.7
C-H	NC(=O)c1[c]nccc1 + hydrogen atom, [H]	104.6
C-C	N[C]=O + [c]1cccnc1	100.6
C-N	amino radical, [NH2] + O=[C]c1cccnc1	98.8